Conformers of CC(=O)COCOCc1ccc([N+](=O)[O-])cc1 (calculated, gas phase, atoms numbered as in the SMILES, hydrogens last, machine-learned potential, ±0.4 kJ/mol)

conformer	shape	energy above the lowest (kJ/mol)
1	C1-C2-C4-O5 164°; C2-C4-O5-C6 -94°; C4-O5-C6-O7 61°; O5-C6-O7-C8 74°; C6-O7-C8-C9 -174°	0.00
2	C1-C2-C4-O5 -2°; C2-C4-O5-C6 168°; C4-O5-C6-O7 -71°; O5-C6-O7-C8 -71°; C6-O7-C8-C9 84°	0.42
3	C1-C2-C4-O5 28°; C2-C4-O5-C6 164°; C4-O5-C6-O7 -66°; O5-C6-O7-C8 -63°; C6-O7-C8-C9 88°	1.75
4	C1-C2-C4-O5 -171°; C2-C4-O5-C6 -78°; C4-O5-C6-O7 -70°; O5-C6-O7-C8 -66°; C6-O7-C8-C9 -173°	4.38
5	C1-C2-C4-O5 -52°; C2-C4-O5-C6 -79°; C4-O5-C6-O7 70°; O5-C6-O7-C8 79°; C6-O7-C8-C9 -165°	4.54